## Effects of one substituent (computed, isolated molecules, 298.15 K, ±0.6 kcal/mol)

### Bond dissociation enthalpy

| substituent | molecule | product | bond dissociation enthalpy (kcal/mol) |
| --- | --- | --- | --- |
| methyl | Cc1cccc(C(=O)NCCc2ccccc2)c1 | Cc1cccc([C]=O)c1 + [NH]CCc1ccccc1 | 97.7 |
| H | O=C(NCCc1ccccc1)c1ccccc1 | O=[C]c1ccccc1 + [NH]CCc1ccccc1 | 97.8 |
| amino | Nc1cccc(C(=O)NCCc2ccccc2)c1 | Nc1cccc([C]=O)c1 + [NH]CCc1ccccc1 | 97.9 |
| mercapto | O=C(NCCc1ccccc1)c1cccc(S)c1 | O=[C]c1cccc(S)c1 + [NH]CCc1ccccc1 | 98.2 |
| hydroxy | O=C(NCCc1ccccc1)c1cccc(O)c1 | O=[C]c1cccc(O)c1 + [NH]CCc1ccccc1 | 98.3 |
| fluoro | O=C(NCCc1ccccc1)c1cccc(F)c1 | O=[C]c1cccc(F)c1 + [NH]CCc1ccccc1 | 98.5 |
| chloro | O=C(NCCc1ccccc1)c1cccc(Cl)c1 | O=[C]c1cccc(Cl)c1 + [NH]CCc1ccccc1 | 98.6 |
| bromo | O=C(NCCc1ccccc1)c1cccc(Br)c1 | O=[C]c1cccc(Br)c1 + [NH]CCc1ccccc1 | 98.7 |

### Deprotonation enthalpy

| substituent | molecule | product | deprotonation enthalpy (kcal/mol) |
| --- | --- | --- | --- |
| carboxy | O=C(O)CNC(=O)CS | O=C(O)CNC(=O)[CH-]S | 341.5 |
| methylsulfonyl | CS(=O)(=O)CNC(=O)CS | CS(=O)(=O)CNC(=O)[CH-]S | 346.9 |
| bromo | O=C(CS)NCBr | O=C([CH-]S)NCBr | 348.9 |
| nitro | O=C(CS)NC[N+](=O)[O-] | O=C([CH-]S)NC[N+](=O)[O-] | 349.6 |
| carbamoyl | NC(=O)CNC(=O)CS | NC(=O)CNC(=O)[CH-]S | 350.6 |
| cyano | N#CCNC(=O)CS | N#CCNC(=O)[CH-]S | 351.1 |
| chloro | O=C(CS)NCCl | O=C([CH-]S)NCCl | 351.7 |
| 4-cyanophenyl | N#Cc1ccc(CNC(=O)CS)cc1 | N#Cc1ccc(CNC(=O)[CH-]S)cc1 | 352.4 |
| hydroxymethyl | O=C(CS)NCCO | O=C([CH-]S)NCCO | 352.9 |
| acetamido | CC(=O)NCNC(=O)CS | CC(=O)NCNC(=O)[CH-]S | 354.1 |
| trifluoromethyl | O=C(CS)NCC(F)(F)F | O=C([CH-]S)NCC(F)(F)F | 354.3 |
| 2-hydroxyethyl | O=C(CS)NCCCO | O=C([CH-]S)NCCCO | 354.4 |
| fluoro | O=C(CS)NCF | O=C([CH-]S)NCF | 354.6 |
| hydroxy | O=C(CS)NCO | O=C([CH-]S)NCO | 355.2 |
| mercapto | O=C(CS)NCS | O=C([CH-]S)NCS | 355.4 |
| acetoxy | CC(=O)OCNC(=O)CS | CC(=O)OCNC(=O)[CH-]S | 356.0 |
| methylthio | CSCNC(=O)CS | CSCNC(=O)[CH-]S | 356.1 |
| acetyl | CC(=O)CNC(=O)CS | CC(=O)CNC(=O)[CH-]S | 356.6 |
| methoxy | COCNC(=O)CS | COCNC(=O)[CH-]S | 357.4 |
| ethynyl | C#CCNC(=O)CS | C#CCNC(=O)[CH-]S | 358.8 |
| amino | NCNC(=O)CS | NCNC(=O)[CH-]S | 359.1 |
| phenyl | O=C(CS)NCc1ccccc1 | O=C([CH-]S)NCc1ccccc1 | 359.2 |
| benzyl | O=C(CS)NCCc1ccccc1 | O=C([CH-]S)NCCc1ccccc1 | 359.5 |
| silyl | O=C(CS)NC[SiH3] | O=C([CH-]S)NC[SiH3] | 359.6 |
| formyl | O=CCNC(=O)CS | O=CCNC(=O)[CH-]S | 359.8 |
| aminomethyl | NCCNC(=O)CS | NCCNC(=O)[CH-]S | 359.9 |
| dimethylamino | CN(C)CNC(=O)CS | CN(C)CNC(=O)[CH-]S | 360.2 |
| vinyl | C=CCNC(=O)CS | C=CCNC(=O)[CH-]S | 361.0 |
| methoxycarbonyl | COC(=O)CNC(=O)CS | COC(=O)CNC(=O)[CH-]S | 361.1 |
| isopropyl | CC(C)CNC(=O)CS | CC(C)CNC(=O)[CH-]S | 361.9 |
| cyclopropyl | O=C(CS)NCC1CC1 | O=C([CH-]S)NCC1CC1 | 362.0 |
| tert-butyl | CC(C)(C)CNC(=O)CS | CC(C)(C)CNC(=O)[CH-]S | 362.1 |
| methyl | CCNC(=O)CS | CCNC(=O)[CH-]S | 362.9 |
| ethyl | CCCNC(=O)CS | CCCNC(=O)[CH-]S | 363.0 |
| H | CNC(=O)CS | CNC(=O)[CH-]S | 363.6 |

### Proton affinity

| substituent | molecule | product | proton affinity (kcal/mol) |
| --- | --- | --- | --- |
| nitro | CC(C)c1cncc([N+](=O)[O-])c1 | CC(C)c1c[nH+]cc([N+](=O)[O-])c1 | 214.0 |
| cyano | CC(C)c1cncc(C#N)c1 | CC(C)c1c[nH+]cc(C#N)c1 | 214.4 |
| trifluoromethyl | CC(C)c1cncc(C(F)(F)F)c1 | CC(C)c1c[nH+]cc(C(F)(F)F)c1 | 218.4 |
| methylsulfonyl | CC(C)c1cncc(S(C)(=O)=O)c1 | CC(C)c1c[nH+]cc(S(C)(=O)=O)c1 | 219.0 |
| formyl | CC(C)c1cncc(C=O)c1 | CC(C)c1c[nH+]cc(C=O)c1 | 220.7 |
| fluoro | CC(C)c1cncc(F)c1 | CC(C)c1c[nH+]cc(F)c1 | 220.9 |
| chloro | CC(C)c1cncc(Cl)c1 | CC(C)c1c[nH+]cc(Cl)c1 | 221.6 |
| bromo | CC(C)c1cncc(Br)c1 | CC(C)c1c[nH+]cc(Br)c1 | 222.0 |
| carboxy | CC(C)c1cncc(C(=O)O)c1 | CC(C)c1c[nH+]cc(C(=O)O)c1 | 222.7 |
| acetyl | CC(=O)c1cncc(C(C)C)c1 | CC(=O)c1c[nH+]cc(C(C)C)c1 | 224.0 |
| carbamoyl | CC(C)c1cncc(C(N)=O)c1 | CC(C)c1c[nH+]cc(C(N)=O)c1 | 224.2 |
| ethynyl | C#Cc1cncc(C(C)C)c1 | C#Cc1c[nH+]cc(C(C)C)c1 | 225.0 |
| methoxycarbonyl | COC(=O)c1cncc(C(C)C)c1 | COC(=O)c1c[nH+]cc(C(C)C)c1 | 225.2 |
| mercapto | CC(C)c1cncc(S)c1 | CC(C)c1c[nH+]cc(S)c1 | 225.5 |
| hydroxy | CC(C)c1cncc(O)c1 | CC(C)c1c[nH+]cc(O)c1 | 227.0 |
| H | 3-isopropylpyridine, CC(C)c1cccnc1 | CC(C)c1ccc[nH+]c1 | 227.1 |
| acetoxy | CC(=O)Oc1cncc(C(C)C)c1 | CC(=O)Oc1c[nH+]cc(C(C)C)c1 | 227.5 |
| vinyl | C=Cc1cncc(C(C)C)c1 | C=Cc1c[nH+]cc(C(C)C)c1 | 228.7 |
| methylthio | CSc1cncc(C(C)C)c1 | CSc1c[nH+]cc(C(C)C)c1 | 229.1 |
| methyl | Cc1cncc(C(C)C)c1 | Cc1c[nH+]cc(C(C)C)c1 | 229.9 |
| methoxy | COc1cncc(C(C)C)c1 | COc1c[nH+]cc(C(C)C)c1 | 230.0 |
| phenyl | CC(C)c1cncc(-c2ccccc2)c1 | CC(C)c1c[nH+]cc(-c2ccccc2)c1 | 230.6 |
| ethyl | CCc1cncc(C(C)C)c1 | CCc1c[nH+]cc(C(C)C)c1 | 230.7 |
| acetamido | CC(=O)Nc1cncc(C(C)C)c1 | CC(=O)Nc1c[nH+]cc(C(C)C)c1 | 230.8 |
| hydroxymethyl | CC(C)c1cncc(CO)c1 | CC(C)c1c[nH+]cc(CO)c1 | 230.9 |
| isopropyl | CC(C)c1cncc(C(C)C)c1 | CC(C)c1c[nH+]cc(C(C)C)c1 | 231.3 |
| cyclopropyl | CC(C)c1cncc(C2CC2)c1 | CC(C)c1c[nH+]cc(C2CC2)c1 | 231.5 |
| benzyl | CC(C)c1cncc(Cc2ccccc2)c1 | CC(C)c1c[nH+]cc(Cc2ccccc2)c1 | 232.0 |
| amino | CC(C)c1cncc(N)c1 | CC(C)c1c[nH+]cc(N)c1 | 232.2 |
| aminomethyl | CC(C)c1cncc(CN)c1 | CC(C)c1c[nH+]cc(CN)c1 | 232.5 |
| tert-butyl | CC(C)c1cncc(C(C)(C)C)c1 | CC(C)c1c[nH+]cc(C(C)(C)C)c1 | 232.5 |
| dimethylamino | CC(C)c1cncc(N(C)C)c1 | CC(C)c1c[nH+]cc(N(C)C)c1 | 236.6 |